Calculated conformers (isolated molecules, atoms numbered as in the SMILES, hydrogens last, ±0.1 kcal/mol):

**CC(C)c1ccc(N)cc1Cc1ccccc1**

conformer: shape | relative energy (kcal/mol)
1: C1-C2-C4-C5 56°; C6-C7-N8-H27 -27°; C9-C10-C11-C12 110°; C10-C11-C12-C13 137° | 0.00
2: C1-C2-C4-C5 56°; C6-C7-N8-H27 156°; C9-C10-C11-C12 110°; C10-C11-C12-C13 137° | 0.06
3: C1-C2-C4-C5 37°; C6-C7-N8-H27 -28°; C9-C10-C11-C12 -105°; C10-C11-C12-C13 26° | 0.44
4: C1-C2-C4-C5 88°; C6-C7-N8-H27 156°; C9-C10-C11-C12 -4°; C10-C11-C12-C13 93° | 1.43

**CP(C)CC[C@@H](Br)C=O**

1: C1-P2-C4-C5 -76°; P2-C4-C5-C6 -65°; C4-C5-C6-Br7 171°; C5-C6-C8-O9 -3° | 0.00
2: C1-P2-C4-C5 -75°; P2-C4-C5-C6 -178°; C4-C5-C6-Br7 171°; C5-C6-C8-O9 -6° | 0.01
3: C1-P2-C4-C5 177°; P2-C4-C5-C6 177°; C4-C5-C6-Br7 66°; C5-C6-C8-O9 1° | 0.22
4: C1-P2-C4-C5 176°; P2-C4-C5-C6 178°; C4-C5-C6-Br7 176°; C5-C6-C8-O9 117° | 0.27
5: C1-P2-C4-C5 77°; P2-C4-C5-C6 -178°; C4-C5-C6-Br7 171°; C5-C6-C8-O9 -4° | 0.41